Enthalpies of isomers, computed (gas phase, 298.15 K):

C8H14OS2 (±0.009 eV)

isomer,ΔH relative to the lowest isomer listed (eV)
C=C[C@H](SC)S/C=C\COC,0.013
C=C[C@H](SC)S/C=C/COC,0.000

C5H8O4S (±0.02 eV)

isomer,ΔH relative to the lowest isomer listed (eV)
COC(=O)/C=C/S(C)(=O)=O,0.494
CC(=O)O/C=C/S(C)(=O)=O,0.324
CC(=O)C(=O)CS(C)(=O)=O,0.232
CS(=O)(=O)CC(=O)/C=C\O,0.204
CS(=O)(=O)/C=C/CC(=O)O,0.000

C7H13NO (±0.018 eV)

isomer,ΔH relative to the lowest isomer listed (eV)
NC/C=C(\O)CC1CC1,1.132
C=C/C(CCCO)=N\C,1.060
C1CC[C@@H]2NCO[C@@H]2C1,0.129
C[C@H](CC1CC1)C(N)=O,0.000

C12H9NO (±0.03 eV)

isomer,ΔH relative to the lowest isomer listed (eV)
C#CCNC(=O)c1cccc(C#C)c1,2.929
C#Cc1oc(-c2ccccc2)cc1N,1.926
C#Cc1ccc2ccc(OC)nc2c1,1.365
N#Cc1ccc(C2C=COC=C2)cc1,1.204
C=Cc1ccc2ccc(C=O)cc2n1,0.255
c1coc(-c2c[nH]c3ccccc23)c1,0.198
O=Cc1ccc(-c2ccccc2)cn1,0.023
O=Cc1ccc(-c2ccccc2)nc1,0.000

C6H7BrO (±0.008 eV)

isomer,ΔH relative to the lowest isomer listed (eV)
O=C[C@H]1C[C@H]1/C=C/Br,0.114
O=C[C@H]1C[C@H]1/C=C\Br,0.018
O=C[C@H]1C[C@@H]1/C=C/Br,0.017
O=C[C@H]1C[C@@H]1/C=C\Br,0.000

C9H13F3N2O5S (±0.013 eV)

isomer,ΔH relative to the lowest isomer listed (eV)
O=[N+]([O-])C[C@H]1CCC[C@](OC(F)(F)F)([N+](=O)[O-])CCS1,0.009
O=[N+]([O-])C[C@H]1CCC[C@@](OC(F)(F)F)([N+](=O)[O-])CCS1,0.000

C4H10O4Si (±0.008 eV)

isomer,ΔH relative to the lowest isomer listed (eV)
O=C(O)C[C@H](O)[C@H](O)[SiH3],0.076
O=C(O)C[C@H](O)[C@@H](O)[SiH3],0.000

C17H22N2O2S (±0.014 eV)

isomer,ΔH relative to the lowest isomer listed (eV)
O=C(Oc1cccnc1)N1CC[C@H]2S[C@H]3CCC[C@@H]3CC[C@@H]21,0.076
O=C(Oc1cccnc1)N1CC[C@H]2S[C@H]3CCC[C@H]3CC[C@H]21,0.068
O=C(Oc1cccnc1)N1CC[C@H]2S[C@H]3CCC[C@H]3CC[C@@H]21,0.037
O=C(Oc1cccnc1)N1CC[C@H]2S[C@H]3CCC[C@@H]3CC[C@H]21,0.000